**Conformers, computed (gas phase, atoms numbered as in the SMILES, hydrogens last, machine-learned potential, ±0.1 kcal/mol)**

CC(C)C/C=C/C(=O)CBr:

conformer,shape,energy above the lowest (kcal/mol)
1,C1-C2-C4-C5 -172°; C2-C4-C5-C6 -117°; C5-C6-C7-O8 2°; C6-C7-C9-Br10 63°,0.00
2,C1-C2-C4-C5 64°; C2-C4-C5-C6 -120°; C5-C6-C7-O8 -177°; C6-C7-C9-Br10 74°,0.25
3,C1-C2-C4-C5 63°; C2-C4-C5-C6 -115°; C5-C6-C7-O8 177°; C6-C7-C9-Br10 -72°,0.34
4,C1-C2-C4-C5 178°; C2-C4-C5-C6 -109°; C5-C6-C7-O8 2°; C6-C7-C9-Br10 63°,0.53
5,C1-C2-C4-C5 175°; C2-C4-C5-C6 -116°; C5-C6-C7-O8 -1°; C6-C7-C9-Br10 -63°,0.58

CC(C)C/C=C\C(=O)CBr:

conformer,shape,energy above the lowest (kcal/mol)
1,C1-C2-C4-C5 66°; C2-C4-C5-C6 -106°; C5-C6-C7-O8 6°; C6-C7-C9-Br10 -67°,0.00
2,C1-C2-C4-C5 67°; C2-C4-C5-C6 -103°; C5-C6-C7-O8 -1°; C6-C7-C9-Br10 -66°,0.01
3,C1-C2-C4-C5 -62°; C2-C4-C5-C6 -85°; C5-C6-C7-O8 9°; C6-C7-C9-Br10 -68°,0.03
4,C1-C2-C4-C5 176°; C2-C4-C5-C6 -90°; C5-C6-C7-O8 15°; C6-C7-C9-Br10 62°,0.06

O=C[C@H]1CCC[C@H](Sc2ccccc2)C1:

conformer,shape,energy above the lowest (kcal/mol)
1,O1-C2-C3-C4 -130°; C6-C7-S8-C9 171°; C7-S8-C9-C10 164°; C2 on C3 axial; S8 on C7 equatorial,0.00
2,O1-C2-C3-C4 -124°; C6-C7-S8-C9 176°; C7-S8-C9-C10 115°; C2 on C3 equatorial; S8 on C7 axial,0.87
3,O1-C2-C3-C4 -122°; C6-C7-S8-C9 62°; C7-S8-C9-C10 -111°; C2 on C3 equatorial; S8 on C7 axial,0.98
4,O1-C2-C3-C4 -129°; C6-C7-S8-C9 -65°; C7-S8-C9-C10 -93°; C2 on C3 axial; S8 on C7 equatorial,1.09
5,O1-C2-C3-C4 7°; C6-C7-S8-C9 -64°; C7-S8-C9-C10 91°; C2 on C3 axial; S8 on C7 equatorial,1.25

O=C[C@H]1CCC[C@@H](Sc2ccccc2)C1:

conformer,shape,energy above the lowest (kcal/mol)
1,O1-C2-C3-C4 -2°; C6-C7-S8-C9 -174°; C7-S8-C9-C10 -112°; C2 on C3 equatorial; S8 on C7 equatorial,0.00
2,O1-C2-C3-C4 -123°; C6-C7-S8-C9 62°; C7-S8-C9-C10 -94°; C2 on C3 equatorial; S8 on C7 equatorial,0.30
3,O1-C2-C3-C4 -1°; C6-C7-S8-C9 63°; C7-S8-C9-C10 90°; C2 on C3 equatorial; S8 on C7 equatorial,0.37
4,O1-C2-C3-C4 -2°; C6-C7-S8-C9 -64°; C7-S8-C9-C10 112°; C2 on C3 equatorial; S8 on C7 equatorial,0.38
5,O1-C2-C3-C4 0°; C6-C7-S8-C9 -171°; C7-S8-C9-C10 -112°,5.44

COCC(=O)OC(C)=O:

conformer,shape,energy above the lowest (kcal/mol)
1,C1-O2-C3-C4 -158°; O2-C3-C4-O5 -150°; C3-C4-O6-C7 42°; C4-O6-C7-C8 -157°,0.00
2,C1-O2-C3-C4 -73°; O2-C3-C4-O5 150°; C3-C4-O6-C7 -48°; C4-O6-C7-C8 159°,0.10
3,C1-O2-C3-C4 -76°; O2-C3-C4-O5 2°; C3-C4-O6-C7 170°; C4-O6-C7-C8 -35°,1.03
4,C1-O2-C3-C4 75°; O2-C3-C4-O5 -1°; C3-C4-O6-C7 172°; C4-O6-C7-C8 -34°,1.22

CN[C@H]1C[C@H](C#CCOC(=O)c2ccc(N)cn2)N[C@H](OC)C1:

conformer,shape,energy above the lowest (kcal/mol)
1,C1-N2-C3-C4 171°; C7-C8-O9-C10 -78°; C8-O9-C10-O11 -2°; O9-C10-C12-C13 -179°; C14-C15-N16-H36 -26°; N2 on C3 axial; C6 on C5 equatorial; O21 on C20 equatorial,0.00
2,C1-N2-C3-C4 171°; C7-C8-O9-C10 81°; C8-O9-C10-O11 3°; O9-C10-C12-C13 -179°; C14-C15-N16-H36 160°; N2 on C3 axial; C6 on C5 equatorial; O21 on C20 equatorial,0.31
3,C1-N2-C3-C4 172°; C7-C8-O9-C10 80°; C8-O9-C10-O11 4°; O9-C10-C12-C13 6°; C14-C15-N16-H36 160°; N2 on C3 axial; C6 on C5 equatorial; O21 on C20 equatorial,1.25
4,C1-N2-C3-C4 61°; C7-C8-O9-C10 76°; C8-O9-C10-O11 3°; O9-C10-C12-C13 0°; C14-C15-N16-H36 -160°; N2 on C3 axial; C6 on C5 equatorial; O21 on C20 equatorial,1.38
5,C1-N2-C3-C4 170°; C7-C8-O9-C10 178°; C8-O9-C10-O11 0°; O9-C10-C12-C13 -1°; C14-C15-N16-H36 159°; N2 on C3 axial; C6 on C5 equatorial; O21 on C20 equatorial,1.69